Computed conformers of FCOCBr (gas phase, atoms numbered as in the SMILES, hydrogens last, ±0.4 kJ/mol):

| conformer | shape | relative energy (kJ/mol) |
| --- | --- | --- |
| 1 | F1-C2-O3-C4 66°; C2-O3-C4-Br5 71° | 0.0 |
| 2 | F1-C2-O3-C4 -82°; C2-O3-C4-Br5 83° | 11.7 |
| 3 | F1-C2-O3-C4 -69°; C2-O3-C4-Br5 -163° | 16.9 |